# Calculated geometry and vibrations (isolated molecules, Å, at the energy minimum)

## Cc1ccnc(N(C)C)c1, C8H12N2

Vibrational wavenumbers, cm⁻¹: 51, 69, 118, 134, 168, 216, 230, 266, 349, 404, 454, 496, 526, 572, 606, 752, 759, 817, 854, 890, 985, 988, 1001, 1043, 1062, 1086, 1124, 1133, 1164, 1193, 1250, 1265, 1306, 1346, 1388, 1416, 1444, 1451, 1484, 1493, 1494, 1500, 1508, 1514, 1528, 1548, 1610, 1657, 2988, 3001, 3042, 3087, 3105, 3110, 3130, 3139, 3164, 3171, 3198, 3212
Zero-point energy: 5.149 eV
Entropy at 298.15 K (vibrations below 60 cm^-1 counted as 60): 418.2 J/(mol K)
Rotational constants (GHz): 2.551, 0.978, 0.718

22
C8H12N2
C -0.2575 -0.0341 -0.5436
H 0.9667 3.2269 1.0222
H -2.7705 -0.8650 -1.5310
H -0.9601 -3.2233 -1.1327
N -0.6644 1.1333 -1.0539
C 1.0571 1.0677 1.1557
C 1.9800 1.0340 2.3383
H 2.9685 1.4002 2.0608
H -1.9313 -1.9755 -2.6356
H -0.5618 3.1750 -0.9259
N -0.7018 -1.1746 -1.1760
H 1.6073 1.6719 3.1386
C -0.5742 -2.4395 -0.4871
C -0.2093 2.2519 -0.4822
C -1.8365 -1.0501 -2.0725
H -1.6765 -0.2250 -2.7564
H 0.8952 -1.0503 0.9953
C 0.6428 2.2841 0.6050
H 2.0883 0.0229 2.7252
C 0.5968 -0.1011 0.5777
H 0.4703 -2.6655 -0.2805
H -1.1290 -2.4638 0.4583

## Cc1ccnc(N)c1, C6H8N2

Vibrational wavenumbers, cm⁻¹: 39, 193, 214, 290, 370, 434, 451, 520, 540, 579, 619, 760, 778, 820, 866, 958, 985, 1004, 1030, 1062, 1081, 1153, 1204, 1287, 1335, 1356, 1416, 1465, 1496, 1501, 1529, 1616, 1642, 1667, 3043, 3112, 3133, 3172, 3174, 3200, 3580, 3698
Zero-point energy: 3.619 eV
Entropy at 298.15 K (vibrations below 60 cm^-1 counted as 60): 353.5 J/(mol K)
Rotational constants (GHz): 3.898, 1.820, 1.251

16
C6H8N2
H -2.5122 1.3812 -0.6302
H -1.1913 2.0028 -1.6143
C 1.2060 -0.0974 0.8849
H 2.6570 1.2741 1.2838
C 0.3558 0.7533 0.1637
C -1.6783 1.0925 -1.2707
C -0.0183 -1.9222 0.2915
H -0.1360 -2.9962 0.3584
C -0.9120 -1.1674 -0.4457
C -0.7234 0.2165 -0.5148
H -1.7347 -1.6427 -0.9606
N 2.2605 0.4142 1.6180
H -2.0889 0.5703 -2.1326
N 1.0306 -1.4158 0.9499
H 2.9402 -0.2821 1.8728
H 0.5450 1.8190 0.1458

## Clc1cc(Br)ccn1, C5H3BrClN

Vibrational wavenumbers, cm⁻¹: 148, 166, 193, 309, 367, 435, 442, 564, 684, 733, 793, 841, 887, 988, 1000, 1108, 1114, 1169, 1252, 1303, 1393, 1486, 1596, 1603, 3190, 3227, 3233
Zero-point energy: 1.874 eV
Entropy at 298.15 K (vibrations below 60 cm^-1 counted as 60): 358.8 J/(mol K)
Rotational constants (GHz): 2.745, 0.570, 0.472

11
C5H3BrClN
N 1.3906 0.7299 0.4920
C 0.3459 0.6602 1.3254
H 0.4915 1.1051 2.3003
C 0.0725 -0.4330 -1.1539
Br -2.5958 -1.3103 -0.7811
H 0.0130 -0.8498 -2.1464
H -1.6784 0.0363 1.7097
C 1.2319 0.1941 -0.7016
Cl 2.5797 0.2873 -1.7814
C -0.9865 -0.4863 -0.2658
C -0.8644 0.0664 1.0027

## Clc1cc(Cc2ccccc2)ccn1, C12H10ClN

Vibrational wavenumbers, cm⁻¹: 8, 19, 58, 167, 186, 199, 241, 327, 386, 409, 432, 444, 464, 534, 557, 629, 650, 711, 729, 744, 769, 816, 858, 863, 893, 895, 932, 945, 988, 991, 1005, 1007, 1019, 1050, 1100, 1111, 1146, 1172, 1182, 1200, 1228, 1245, 1272, 1311, 1327, 1342, 1365, 1417, 1485, 1491, 1504, 1533, 1601, 1634, 1639, 1655, 3048, 3095, 3170, 3172, 3183, 3188, 3197, 3200, 3208, 3209
Zero-point energy: 5.118 eV
Entropy at 298.15 K (vibrations below 60 cm^-1 counted as 60): 447.5 J/(mol K)
Rotational constants (GHz): 1.530, 0.285, 0.269

24
C12H10ClN
C 0.0892 -0.7892 0.9650
C 2.4575 -1.2790 0.9842
H -0.8749 3.5600 -1.5264
H 1.4732 -0.0103 3.9654
Cl -1.5459 0.3663 -4.8516
H 3.4976 -0.8470 2.8143
C 1.4118 -0.3597 2.9444
H -0.8835 1.9674 0.3742
N -1.1730 2.1361 -2.9774
C 1.2370 -1.2577 0.3238
C -1.3487 0.8515 -3.1985
C -1.2266 -0.7554 0.2263
C -1.0176 2.5014 -1.6955
C -1.2205 0.2527 -0.8937
H -1.4478 -1.7417 -0.1830
H 3.3383 -1.6451 0.4759
H -2.0263 -0.5094 0.9265
H -0.6949 0.0236 2.7869
H -1.5382 -1.1688 -2.4872
H 1.1714 -1.6035 -0.7003
C 0.1889 -0.3399 2.2786
C 2.5480 -0.8296 2.2990
C -1.3850 -0.1351 -2.2143
C -1.0300 1.6124 -0.6366

## Clc1ccnc(-c2ccccc2)c1, C11H8ClN

Vibrational wavenumbers, cm⁻¹: 43, 88, 111, 192, 229, 269, 331, 398, 410, 424, 465, 504, 610, 626, 644, 706, 716, 745, 788, 822, 843, 860, 896, 942, 987, 993, 1004, 1009, 1018, 1046, 1077, 1100, 1120, 1138, 1174, 1201, 1254, 1292, 1308, 1336, 1355, 1417, 1479, 1503, 1537, 1599, 1622, 1633, 1652, 3177, 3181, 3188, 3197, 3208, 3217, 3222, 3224
Zero-point energy: 4.347 eV
Entropy at 298.15 K (vibrations below 60 cm^-1 counted as 60): 418.8 J/(mol K)
Rotational constants (GHz): 1.745, 0.371, 0.310

21
C11H8ClN
C 2.7736 -1.1432 -0.6753
H -2.5561 1.9615 -2.2309
Cl 3.7751 -1.5959 -2.0059
C -0.6391 0.2756 0.0073
H -4.2287 1.6739 -0.4294
H -0.2789 1.0879 -1.9541
C 3.2330 -1.2964 0.6232
C 1.5080 -0.6359 -0.9091
C -2.2901 1.4415 -1.3216
C -1.0042 0.9382 -1.1664
H 2.6791 -1.0327 2.6765
C 2.3688 -0.9251 1.6452
N 1.1481 -0.4278 1.4523
H -3.5932 0.5082 1.6604
C -2.8691 0.6314 0.8675
C -3.2278 1.2847 -0.3074
C -1.5825 0.1350 1.0274
H 1.1381 -0.5445 -1.9184
C 0.7228 -0.2762 0.1904
H -1.2909 -0.3654 1.9387
H 4.2141 -1.6948 0.8296

## Clc1ccnc(Cc2ccccc2)c1, C12H10ClN

Vibrational wavenumbers, cm⁻¹: 7, 24, 52, 160, 188, 207, 260, 310, 397, 410, 414, 441, 470, 530, 579, 628, 647, 710, 717, 748, 774, 826, 847, 860, 888, 903, 927, 948, 987, 989, 1006, 1007, 1019, 1050, 1094, 1118, 1126, 1166, 1175, 1199, 1226, 1244, 1268, 1308, 1333, 1340, 1364, 1426, 1483, 1489, 1505, 1532, 1605, 1625, 1634, 1653, 3061, 3119, 3169, 3176, 3179, 3187, 3196, 3207, 3208, 3224
Zero-point energy: 5.118 eV
Entropy at 298.15 K (vibrations below 60 cm^-1 counted as 60): 447.4 J/(mol K)
Rotational constants (GHz): 1.117, 0.336, 0.296

24
C12H10ClN
C 1.1545 -0.2572 0.7038
H 1.5216 2.8202 2.0887
H 1.1273 -2.0088 -0.5181
C -2.3510 0.3078 -2.7658
H -1.4361 -1.8694 -0.3431
C 0.9629 -0.3572 3.1136
H -0.9396 1.5953 -3.7338
C -0.1258 -0.5245 -1.4104
Cl -4.0191 -1.3680 -1.4597
C -1.0835 0.8238 -2.9886
C 1.3560 1.1212 0.7946
H 1.5008 1.6950 -0.1117
C -2.4735 -0.6794 -1.7980
H 1.1701 1.5055 4.1580
H -3.2073 0.6572 -3.3211
C 0.9581 -0.9878 1.8724
H 0.8052 -2.0580 1.8129
C 1.1101 -0.9268 -0.6487
N 0.0143 0.4288 -2.3356
C 1.3622 1.7525 2.0315
C 1.1642 1.0145 3.1954
C -1.3569 -1.1083 -1.1055
H 1.9752 -0.6384 -1.2429
H 0.8104 -0.9379 4.0124